Electron affinities of radicals, calculated (isolated molecules, 298.15 K, ±1.8 kJ/mol)

{"radical": "[C]#CCNC(=O)O", "anion": "[C-]#CCNC(=O)O", "electron_affinity_kj_per_mol": 329}
{"radical": "C#CC[N]C(=O)O", "anion": "C#CC[N-]C(=O)O", "electron_affinity_kj_per_mol": 297}
{"radical": "C#CCNC([O])=O", "anion": "C#CCNC(=O)[O-]", "electron_affinity_kj_per_mol": 343}